**Calculated enthalpies of isomers (isolated molecules, 298.15 K)**

C9H11ClO (±2 kJ/mol):

isomer: enthalpy above the lowest of these (kJ/mol)
Cc1ccc([C@H](Cl)CO)cc1: 0.0
OCC[C@H](Cl)c1ccccc1: 12.8
OCCCc1cccc(Cl)c1: 14.0
OCCCc1ccc(Cl)cc1: 15.2
CC[C@H](Cl)Oc1ccccc1: 21.3
CCOc1cccc(C)c1Cl: 27.9
CO[C@H](Cl)Cc1ccccc1: 34.0
CCc1cccc(Cl)c1OC: 51.1
COCCc1ccc(Cl)cc1: 56.8
CC(=O)C[C@@H]1C=C[C@H](Cl)C=C1: 81.7
Cl[C@H](Cc1ccco1)C1CC1: 138.8
C=C/C=C(\CCl)C(=O)CC=C: 171.1

C3H2BrN9 (±1 kJ/mol):

Br/C(=N\c1nn[nH]n1)c1nn[nH]n1: 0.0
Br/C(=N/c1nn[nH]n1)c1nn[nH]n1: 8.1

C6H3F2N3S (±2 kJ/mol):

FC(F)c1ccc2nsnc2n1: 0.0
FC(F)c1cnc2nnsc2c1: 64.4
FC(F)c1cnc2snnc2c1: 66.3
FC(F)c1ccnc2snnc12: 67.3